**Bonds broken and formed, calculated (isolated molecules, 298.15 K, bond dissociation enthalpies in kJ/mol, ±3 kJ/mol)**

CC(=O)NCNc1cccc(-c2ccccc2)c1 + hydrogen bromide (Br) -> bromobenzene (Brc1ccccc1) + CC(=O)NCNc1ccccc1: ΔH 40.1 kJ/mol
  broken: C-C in CC(=O)NCNc1cccc(-c2ccccc2)c1 488.4, Br-H in hydrogen bromide (Br) 364.7
  formed: C-Br in bromobenzene (Brc1ccccc1) 343.3, C-H in CC(=O)NCNc1ccccc1 469.7

CC(=O)NCNc1cccc(C(C)(C)C)c1 + chloromethane (CCl) -> ethane (CC) + CC(=O)NCNc1cccc(C(C)(C)Cl)c1: ΔH -8.7 kJ/mol
  broken: C-C in CC(=O)NCNc1cccc(C(C)(C)C)c1 317.3, C-Cl in chloromethane (CCl) 349.7
  formed: C-C in ethane (CC) 376.5, C-Cl in CC(=O)NCNc1cccc(C(C)(C)Cl)c1 299.2